**Bond dissociation enthalpy by substituent (calculated, isolated molecules, 298.15 K, ±0.5 kcal/mol)**

| substituent | molecule | product | bond dissociation enthalpy (kcal/mol) |
| --- | --- | --- | --- |
| acetamido | C#Cc1cccc2cc(NC(C)=O)[nH]c12 | C#Cc1c[c]cc2cc(NC(C)=O)[nH]c12 + [H] | 113.1 |
| methoxy | C#Cc1cccc2cc(OC)[nH]c12 | C#Cc1c[c]cc2cc(OC)[nH]c12 + [H] | 113.1 |
| mercapto | C#Cc1cccc2cc(S)[nH]c12 | C#Cc1c[c]cc2cc(S)[nH]c12 + [H] | 113.3 |
| amino | C#Cc1cccc2cc(N)[nH]c12 | C#Cc1c[c]cc2cc(N)[nH]c12 + [H] | 113.1 |
| bromo | C#Cc1cccc2cc(Br)[nH]c12 | C#Cc1c[c]cc2cc(Br)[nH]c12 + [H] | 113.3 |
| benzyl | C#Cc1cccc2cc(Cc3ccccc3)[nH]c12 | C#Cc1c[c]cc2cc(Cc3ccccc3)[nH]c12 + [H] | 113.2 |
| cyano | C#Cc1cccc2cc(C#N)[nH]c12 | C#Cc1c[c]cc2cc(C#N)[nH]c12 + [H] | 113.5 |
| cyclopropyl | C#Cc1cccc2cc(C3CC3)[nH]c12 | C#Cc1c[c]cc2cc(C3CC3)[nH]c12 + [H] | 113.2 |
| methoxycarbonyl | C#Cc1cccc2cc(C(=O)OC)[nH]c12 | C#Cc1c[c]cc2cc(C(=O)OC)[nH]c12 + [H] | 113.4 |
| formyl | C#Cc1cccc2cc(C=O)[nH]c12 | C#Cc1c[c]cc2cc(C=O)[nH]c12 + [H] | 113.5 |
| isopropyl | C#Cc1cccc2cc(C(C)C)[nH]c12 | C#Cc1c[c]cc2cc(C(C)C)[nH]c12 + [H] | 113.1 |
| methylsulfonyl | C#Cc1cccc2cc(S(C)(=O)=O)[nH]c12 | C#Cc1c[c]cc2cc(S(C)(=O)=O)[nH]c12 + [H] | 113.5 |
| chloro | C#Cc1cccc2cc(Cl)[nH]c12 | C#Cc1c[c]cc2cc(Cl)[nH]c12 + [H] | 113.3 |
| acetyl | C#Cc1cccc2cc(C(C)=O)[nH]c12 | C#Cc1c[c]cc2cc(C(C)=O)[nH]c12 + [H] | 113.4 |
| vinyl | C#Cc1cccc2cc(C=C)[nH]c12 | C#Cc1c[c]cc2cc(C=C)[nH]c12 + [H] | 113.3 |
| trifluoromethyl | C#Cc1cccc2cc(C(F)(F)F)[nH]c12 | C#Cc1c[c]cc2cc(C(F)(F)F)[nH]c12 + [H] | 113.5 |
| nitro | C#Cc1cccc2cc([N+](=O)[O-])[nH]c12 | C#Cc1c[c]cc2cc([N+](=O)[O-])[nH]c12 + [H] | 113.6 |
| methylthio | C#Cc1cccc2cc(SC)[nH]c12 | C#Cc1c[c]cc2cc(SC)[nH]c12 + [H] | 113.3 |
| tert-butyl | C#Cc1cccc2cc(C(C)(C)C)[nH]c12 | C#Cc1c[c]cc2cc(C(C)(C)C)[nH]c12 + [H] | 113.1 |
| H | C#Cc1cccc2cc[nH]c12 | C#Cc1c[c]cc2cc[nH]c12 + [H] | 113.2 |
| aminomethyl | C#Cc1cccc2cc(CN)[nH]c12 | C#Cc1c[c]cc2cc(CN)[nH]c12 + [H] | 113.1 |
| ethyl | C#Cc1cccc2cc(CC)[nH]c12 | C#Cc1c[c]cc2cc(CC)[nH]c12 + [H] | 113.1 |
| carbamoyl | C#Cc1cccc2cc(C(N)=O)[nH]c12 | C#Cc1c[c]cc2cc(C(N)=O)[nH]c12 + [H] | 113.3 |
| hydroxymethyl | C#Cc1cccc2cc(CO)[nH]c12 | C#Cc1c[c]cc2cc(CO)[nH]c12 + [H] | 113.2 |
| carboxy | C#Cc1cccc2cc(C(=O)O)[nH]c12 | C#Cc1c[c]cc2cc(C(=O)O)[nH]c12 + [H] | 113.4 |
| hydroxy | C#Cc1cccc2cc(O)[nH]c12 | C#Cc1c[c]cc2cc(O)[nH]c12 + [H] | 113.1 |
| dimethylamino | C#Cc1cccc2cc(N(C)C)[nH]c12 | C#Cc1c[c]cc2cc(N(C)C)[nH]c12 + [H] | 113.0 |
| methyl | C#Cc1cccc2cc(C)[nH]c12 | C#Cc1c[c]cc2cc(C)[nH]c12 + [H] | 113.2 |
| phenyl | C#Cc1cccc2cc(-c3ccccc3)[nH]c12 | C#Cc1c[c]cc2cc(-c3ccccc3)[nH]c12 + [H] | 113.2 |
| acetoxy | C#Cc1cccc2cc(OC(C)=O)[nH]c12 | C#Cc1c[c]cc2cc(OC(C)=O)[nH]c12 + [H] | 113.2 |
| fluoro | C#Cc1cccc2cc(F)[nH]c12 | C#Cc1c[c]cc2cc(F)[nH]c12 + [H] | 113.2 |
| ethynyl | C#Cc1cc2cccc(C#C)c2[nH]1 | C#Cc1cc2c[c]cc(C#C)c2[nH]1 + [H] | 113.3 |

| substituent | molecule | product | bond dissociation enthalpy (kcal/mol) |
| --- | --- | --- | --- |
| ethyl | CCCc1cccc(C2CO2)c1 | CCCc1c[c]cc(C2CO2)c1 + [H] | 112.6 |
| allyl | C=CCCc1cccc(C2CO2)c1 | C=CCCc1c[c]cc(C2CO2)c1 + [H] | 112.5 |
| fluoromethyl | FCCc1cccc(C2CO2)c1 | FCCc1c[c]cc(C2CO2)c1 + [H] | 112.8 |
| acetamido | CC(=O)NCc1cccc(C2CO2)c1 | CC(=O)NCc1c[c]cc(C2CO2)c1 + [H] | 112.5 |
| methylsulfonyl | CS(=O)(=O)Cc1cccc(C2CO2)c1 | CS(=O)(=O)Cc1c[c]cc(C2CO2)c1 + [H] | 113.1 |
| formyl | O=CCc1cccc(C2CO2)c1 | O=CCc1c[c]cc(C2CO2)c1 + [H] | 113.0 |
| H | Cc1cccc(C2CO2)c1 | Cc1c[c]cc(C2CO2)c1 + [H] | 112.6 |
| amino | NCc1cccc(C2CO2)c1 | NCc1c[c]cc(C2CO2)c1 + [H] | 112.6 |
| chloro | ClCc1cccc(C2CO2)c1 | ClCc1c[c]cc(C2CO2)c1 + [H] | 113.0 |
| chloromethyl | ClCCc1cccc(C2CO2)c1 | ClCCc1c[c]cc(C2CO2)c1 + [H] | 112.9 |
| trimethylsilyl | C[Si](C)(C)Cc1cccc(C2CO2)c1 | C[Si](C)(C)Cc1c[c]cc(C2CO2)c1 + [H] | 112.5 |

| substituent | molecule | product | bond dissociation enthalpy (kcal/mol) |
| --- | --- | --- | --- |
| aminomethyl | C=C(C)C1C=C1CN | C=C(C)C1[C]=C1CN + [H] | 105.6 |
| tert-butyl | C=C(C)C1C=C1C(C)(C)C | C=C(C)C1[C]=C1C(C)(C)C + [H] | 104.5 |
| fluoro | C=C(C)C1C=C1F | C=C(C)C1[C]=C1F + [H] | 110.5 |
| cyclopropyl | C=C(C)C1C=C1C1CC1 | C=C(C)C1[C]=C1C1CC1 + [H] | 105.7 |
| difluoromethyl | C=C(C)C1C=C1C(F)F | C=C(C)C1[C]=C1C(F)F + [H] | 107.5 |
| 4-chlorophenyl | C=C(C)C1C=C1c1ccc(Cl)cc1 | C=C(C)C1[C]=C1c1ccc(Cl)cc1 + [H] | 106.6 |
| allyl | C=CCC1=CC1C(=C)C | C=CCC1=[C]C1C(=C)C + [H] | 105.8 |
| H | C=C(C)C1C=C1 | C=C(C)C1[C]=C1 + [H] | 104.4 |